Isomers (calculated, isolated molecules, 298.15 K)

C8H12F3OP (±0.2 kcal/mol):

isomer	ΔH relative to the lowest isomer listed (kcal/mol)
C=C[C@H](O/C=C\P(C)C)C(F)(F)F	1.8
C=C[C@H](O/C=C/P(C)C)C(F)(F)F	0.0

C7H12O2 (±0.4 kcal/mol):

isomer	ΔH relative to the lowest isomer listed (kcal/mol)
C=COCC(=C)CCO	37.0
C=C(C)CCOC(C)=O	0.0

C11H8FNO2 (±0.2 kcal/mol):

isomer	ΔH relative to the lowest isomer listed (kcal/mol)
N#Cc1ccc([C@H]2COC(=O)[C@@H]2F)cc1	0.0
N#Cc1ccc([C@H]2COC(=O)[C@H]2F)cc1	0.4

C11H11N3O3 (±0.7 kcal/mol):

isomer	ΔH relative to the lowest isomer listed (kcal/mol)
O=C(Oc1[nH]nc2ccccc12)[C@H]1CNCO1	34.4
C#C[C@H](N)C(=O)NCc1ccc([N+](=O)[O-])cc1	101.9
COC(=O)c1ccccc1[C@H](C)c1nnon1	59.0
COc1cc(O)c2cc(N)cnc2c1C(N)=O	0.0

C13H14O4 (±0.7 kcal/mol):

isomer	ΔH relative to the lowest isomer listed (kcal/mol)
COC(=O)C/C=C/c1cccc(C(=O)OC)c1	4.5
C=CO[C@H](/C=C/C(=O)O)c1ccc(OC)cc1	35.7
C=C[C@H](OC(=O)CC(C)=O)Oc1ccccc1	20.3
COc1ccc([C@H]2CC[C@H](C(=O)O)C2=O)cc1	0.0
COC(=O)[C@H]1CC[C@H](Oc2ccccc2)C1=O	12.1

C6H12N2OS (±0.2 kcal/mol):

isomer	ΔH relative to the lowest isomer listed (kcal/mol)
CSCN(C)/C=C/C(N)=O	0.0
CSCN(C)/C=C\C(N)=O	5.1

C15H24N2OS (±0.3 kcal/mol):

isomer	ΔH relative to the lowest isomer listed (kcal/mol)
CC(C)(C)[C@H]1CCCCC[C@H]1C(=O)Nc1ccsn1	2.0
CC(C)(C)[C@H]1CCCCC[C@@H]1C(=O)Nc1ccsn1	0.0

C14H14O2S (±0.7 kcal/mol):

isomer	ΔH relative to the lowest isomer listed (kcal/mol)
Cc1ccc(COC(=S)Cc2ccco2)cc1	23.7
CS(=O)(=O)Cc1cccc(-c2ccccc2)c1	0.0